# Computed conformers (gas phase, atoms numbered as in the SMILES, hydrogens last, ±0.1 kcal/mol)

## CN1[C@H](F)C[C@@H](Cl)[C@]1(S)S(=O)(=O)c1nnsn1

conformer,shape,energy above the lowest (kcal/mol)
1,C6-C8-S9-H25 177°; C6-C8-S10-O11 177°; C8-S10-C13-N14 -94°,0.00
2,C6-C8-S9-H25 -66°; C6-C8-S10-O11 51°; C8-S10-C13-N14 81°,0.60
3,C6-C8-S9-H25 -66°; C6-C8-S10-O11 50°; C8-S10-C13-N14 -94°,0.69
4,C6-C8-S9-H25 -176°; C6-C8-S10-O11 173°; C8-S10-C13-N14 94°,2.43
5,C6-C8-S9-H25 -80°; C6-C8-S10-O11 165°; C8-S10-C13-N14 -97°,2.92

## CN1[C@H](F)C[C@@H](Cl)[C@@]1(S)S(=O)(=O)c1nnsn1

conformer,shape,energy above the lowest (kcal/mol)
1,C6-C8-S9-H25 169°; C6-C8-S10-O11 175°; C8-S10-C13-N14 110°,0.00
2,C6-C8-S9-H25 77°; C6-C8-S10-O11 46°; C8-S10-C13-N14 -88°,0.94
3,C6-C8-S9-H25 88°; C6-C8-S10-O11 52°; C8-S10-C13-N14 -55°,1.17
4,C6-C8-S9-H25 79°; C6-C8-S10-O11 46°; C8-S10-C13-N14 85°,1.34
5,C6-C8-S9-H25 72°; C6-C8-S10-O11 -177°; C8-S10-C13-N14 60°,2.33